Heats of reaction, computed (isolated molecules, 298.15 K, machine-learned potential, ±0.6 kcal/mol)

reaction,type,heat of reaction (kcal/mol)
OB(O)c1cncnn1 + ClCl (chlorine) -> OB(O)c1nncnc1Cl + Cl (hydrogen chloride),chlorination of the aromatic ring,-28.5
OB(O)c1cncnn1 + ClCl (chlorine) -> OB(O)c1cnc(Cl)nn1 + Cl (hydrogen chloride),chlorination of the aromatic ring,-35.9